Enthalpies of isomers, calculated (isolated molecules, 298.15 K):

C12H11ClO3 (±1.1 kJ/mol):

isomer	enthalpy above the lowest of these (kJ/mol)
CC(=O)COC(=O)/C=C\c1ccc(Cl)cc1	16.5
CC(=O)COC(=O)/C=C/c1ccc(Cl)cc1	0.0

C4H9F2NO (±1.5 kJ/mol):

isomer	enthalpy above the lowest of these (kJ/mol)
NC[C@@H](CO)C(F)F	5.8
N[C@@](O)(CF)CCF	1.8
N[C@@H](CO)CC(F)F	0.0

C8H15NO5S2 (±1.1 kJ/mol):

isomer	enthalpy above the lowest of these (kJ/mol)
C[C@@H]1CC[C@@H]([C@@H](O)S(N)(=O)=O)S[C@H]1C(=O)O	8.3
C[C@@H]1CC[C@H]([C@@H](O)S(N)(=O)=O)S[C@@H]1C(=O)O	4.3
C[C@@H]1CC[C@@H]([C@@H](O)S(N)(=O)=O)S[C@@H]1C(=O)O	1.9
C[C@@H]1CC[C@@H]([C@H](O)S(N)(=O)=O)S[C@@H]1C(=O)O	0.0

C10H13N3O4 (±1.1 kJ/mol):

isomer	enthalpy above the lowest of these (kJ/mol)
O=C(Oc1nc[nH]n1)[C@@]12CCCC[C@H]1OCO2	25.6
O=C(Oc1nc[nH]n1)[C@@]12CCCC[C@@H]1OCO2	0.0

C7H9BO3S (±0.9 kJ/mol):

isomer	enthalpy above the lowest of these (kJ/mol)
OB(O)/C=C/OCc1cccs1	3.2
OB(O)/C=C\OCc1cccs1	0.0

C14H16N2O (±3 kJ/mol):

isomer	enthalpy above the lowest of these (kJ/mol)
CN(/C=C/c1ccc(N)cc1)Cc1ccco1	102.9
C=CCC/C(=N\Cc1ccc(C#N)cc1)OC	102.8
N#Cc1ccc(CC(=N)OCC2CCC2)cc1	85.5
COc1cc(CCCc2cccnc2)ccn1	0.0

C9H18O (±0.8 kJ/mol):

isomer	enthalpy above the lowest of these (kJ/mol)
COC/C=C\CC(C)(C)C	5.8
COC/C=C/CC(C)(C)C	0.0

C12H8F3NO (±3 kJ/mol):

isomer	enthalpy above the lowest of these (kJ/mol)
FC(F)(F)O/C=C/c1ccnc2ccccc12	63.2
CC(=O)c1cccc2c(C(F)(F)F)nccc12	18.9
CC(=O)c1nc(C(F)(F)F)cc2ccccc12	0.0